Torsional profiles of O=C1C[C@@H](c2ccc(C(F)(F)F)cc2)N1, calculated (isolated molecules, the rest relaxed at each angle, atoms numbered as in the SMILES, hydrogens last, ±0.1 kcal/mol)

C7-C8-C9-F10 angle (degrees)  relative energy (kcal/mol)
-150                          0.0
-120                          0.0
-90                           0.0
-60                           0.0
-30                           0.0
0                             0.1
30                            0.0
60                            0.0
90                            0.0
120                           0.0
150                           0.0
180                           0.0